Bonds broken and formed, calculated (isolated molecules, 298.15 K, bond dissociation enthalpies in kcal/mol, ±0.5 kcal/mol)

CC(Cl)[Si](C)(C)C + F -> C[Si](C)(C)C(F)Cl + C
Broken: C-C in CC(Cl)[Si](C)(C)C 84.0, F-H in F 136.3
Formed: C-F in C[Si](C)(C)C(F)Cl 104.1, C-H in C 104.7
ΔH = 220.3 - 208.8 = 11.5 kcal/mol